Computed conformers (isolated molecules, atoms numbered as in the SMILES, hydrogens last, ±0.1 kcal/mol)

Nc1ccc(/N=N/c2ccnc(/N=N/C3CCCCC3)c2)cc1:

conformer  shape                                                                                                                       energy above the lowest (kcal/mol)
1          H24-N1-C2-C3 24°; C4-C5-N6-N7 -178°; N6-N7-C8-C9 7°; N11-C12-N13-N14 160°; N13-N14-C15-C16 121°; N14 on C15 equatorial      0.00
2          H24-N1-C2-C3 -24°; C4-C5-N6-N7 178°; N6-N7-C8-C9 172°; N11-C12-N13-N14 154°; N13-N14-C15-C16 -119°; N14 on C15 equatorial   0.12
3          H24-N1-C2-C3 159°; C4-C5-N6-N7 1°; N6-N7-C8-C9 1°; N11-C12-N13-N14 39°; N13-N14-C15-C16 -114°; N14 on C15 equatorial        1.24
4          H24-N1-C2-C3 -159°; C4-C5-N6-N7 179°; N6-N7-C8-C9 171°; N11-C12-N13-N14 -41°; N13-N14-C15-C16 -122°; N14 on C15 equatorial  1.27
5          H24-N1-C2-C3 -158°; C4-C5-N6-N7 180°; N6-N7-C8-C9 174°; N11-C12-N13-N14 154°; N13-N14-C15-C16 120°; N14 on C15 equatorial   1.32

C#CC[C@@H](O)/C=C/CCO:

conformer  shape                                                                                       energy above the lowest (kcal/mol)
1          C2-C3-C4-O5 179°; C3-C4-O5-H15 174°; C3-C4-C6-C7 116°; C6-C7-C8-C9 103°; C7-C8-C9-O10 -64°  0.00
2          C2-C3-C4-O5 -63°; C3-C4-O5-H15 63°; C3-C4-C6-C7 18°; C6-C7-C8-C9 112°; C7-C8-C9-O10 -60°    1.68
3          C2-C3-C4-O5 175°; C3-C4-O5-H15 175°; C3-C4-C6-C7 107°; C6-C7-C8-C9 85°; C7-C8-C9-O10 53°    1.98
4          C2-C3-C4-O5 -61°; C3-C4-O5-H15 55°; C3-C4-C6-C7 120°; C6-C7-C8-C9 105°; C7-C8-C9-O10 -64°   2.26
5          C2-C3-C4-O5 57°; C3-C4-O5-H15 -50°; C3-C4-C6-C7 116°; C6-C7-C8-C9 -13°; C7-C8-C9-O10 -66°   2.61

C#CC[C@@H](O)/C=C\CCO:

conformer  shape                                                                                                                       energy above the lowest (kcal/mol)
1          C2-C3-C4-O5 -69°; C3-C4-O5-H15 74°; C3-C4-C6-C7 -135°; C6-C7-C8-C9 91°; C7-C8-C9-O10 -63°; hydrogen bond O5-H···O10 1.90 Å  0.00
2          C2-C3-C4-O5 -58°; C3-C4-O5-H15 59°; C3-C4-C6-C7 142°; C6-C7-C8-C9 86°; C7-C8-C9-O10 -77°; hydrogen bond O10-H···O5 2.01 Å   1.35
3          C2-C3-C4-O5 -66°; C3-C4-O5-H15 176°; C3-C4-C6-C7 151°; C6-C7-C8-C9 99°; C7-C8-C9-O10 -68°; hydrogen bond O5-H···O10 1.97 Å  2.12
4          C2-C3-C4-O5 173°; C3-C4-O5-H15 -173°; C3-C4-C6-C7 113°; C6-C7-C8-C9 106°; C7-C8-C9-O10 -60°                                 2.95
5          C2-C3-C4-O5 172°; C3-C4-O5-H15 171°; C3-C4-C6-C7 115°; C6-C7-C8-C9 -114°; C7-C8-C9-O10 -176°                                3.67